Distorted molecules: computed positions (bohr), displacements from the relaxed shape (bohr), forces (hartree/bohr, ±0.00018) and work on the way back, half of force times distance (hartree); atoms in the order of the SMILES, hydrogens last

# CC#CC(=O)CCC(=O)c1ccc(N)cc1

atom x y z dx dy dz Fx Fy Fz work
C1 4.340 -10.895 -3.877 -0.032 -0.030 0.013 0.0239 0.0137 -0.0114 0.0007
C2 3.247 -8.803 -2.481 0.000 0.021 -0.059 -0.0149 0.0183 0.0240 0.0005
C3 2.366 -7.140 -1.130 0.006 -0.016 0.054 0.0066 -0.0169 -0.0242 0.0005
C4 1.213 -5.029 0.248 -0.007 0.039 0.016 0.0063 -0.0341 -0.0261 0.0009
O5 2.247 -4.245 2.081 0.014 -0.074 0.000 0.0107 0.0221 0.0318 0.0007
C6 -1.297 -4.201 -0.693 0.035 -0.009 0.013 -0.0134 0.0023 -0.0328 0.0005
C7 -2.029 -1.686 0.314 0.034 -0.029 -0.087 -0.0059 0.0200 0.0522 0.0027
C8 -0.465 0.489 -0.664 -0.038 0.044 -0.001 0.0287 -0.0179 -0.0199 0.0009
O9 1.194 0.013 -2.258 0.077 0.017 0.050 -0.0232 0.0114 0.0197 0.0003
C10 -0.826 3.079 0.341 -0.042 0.034 0.022 0.0243 -0.0151 -0.0282 0.0011
C11 -2.540 3.681 2.165 0.010 0.042 -0.019 -0.0281 -0.0262 0.0236 0.0009
C12 -2.838 6.072 3.067 -0.009 -0.027 0.026 0.0213 0.0333 -0.0169 0.0008
C13 -1.282 8.053 1.984 0.048 0.021 -0.065 -0.0418 -0.0104 0.0416 0.0025
N14 -1.690 10.546 2.806 -0.025 0.032 -0.018 0.0223 -0.0073 -0.0313 0.0001
C15 0.451 7.416 0.182 0.005 -0.029 0.008 0.0156 0.0050 -0.0144 0.0001
C16 0.715 4.943 -0.646 0.006 -0.046 0.024 -0.0036 0.0156 0.0020 0.0003
H17 3.145 -11.517 -5.402 0.058 -0.012 -0.042 -0.0068 -0.0054 -0.0009 0.0001
H18 4.927 -12.429 -2.666 0.101 0.030 0.007 -0.0053 -0.0052 0.0042 0.0003
H19 6.108 -10.235 -4.787 -0.004 -0.015 -0.011 -0.0083 -0.0016 0.0040 0.0000
H20 -1.277 -4.078 -2.824 0.007 0.050 -0.063 0.0023 -0.0071 0.0223 0.0009
H21 -2.680 -5.660 -0.151 0.017 -0.012 0.022 0.0044 0.0039 -0.0025 0.0000
H22 -1.876 -1.656 2.481 -0.015 0.029 0.030 0.0033 -0.0020 -0.0283 0.0005
H23 -4.004 -1.236 0.070 0.034 -0.012 0.084 -0.0091 -0.0016 -0.0082 0.0005
H24 -3.663 2.106 2.930 0.065 -0.074 -0.061 0.0024 0.0128 -0.0009 0.0004
H25 -4.211 6.510 4.493 0.000 -0.024 0.010 -0.0031 0.0019 0.0040 0.0000
H26 -2.387 10.703 4.517 0.056 -0.030 -0.026 -0.0086 0.0010 0.0212 0.0005
H27 -0.171 11.687 2.536 0.002 0.028 -0.015 -0.0069 -0.0028 0.0017 0.0001
H28 1.608 8.914 -0.600 0.001 -0.018 0.011 0.0016 -0.0021 -0.0017 0.0000
H29 2.068 4.525 -2.084 -0.011 0.002 0.024 0.0051 -0.0055 -0.0049 0.0001

Sum of the work: 0.0168 hartree. Energy above the relaxed shape: 0.0169 hartree

# Cc1ccc(C=C=CB(O)O)cc1

atom x y z dx dy dz Fx Fy Fz work
C1 -3.985 -3.641 -6.083 -0.023 -0.004 -0.016 0.0348 -0.0062 -0.0245 0.0002
C2 -2.148 -2.317 -4.401 -0.025 0.047 -0.082 0.0211 -0.0008 0.0211 0.0011
C3 0.491 -2.746 -4.548 0.023 0.016 0.014 -0.0335 -0.0127 -0.0284 0.0007
C4 2.103 -1.624 -2.917 -0.069 -0.006 0.007 0.0568 -0.0105 -0.0068 0.0020
C5 1.319 -0.089 -0.981 -0.011 -0.055 0.011 0.0368 0.0212 0.0093 0.0007
C6 3.205 1.196 0.646 0.022 0.040 -0.058 -0.0041 0.0164 0.0343 0.0007
C7 2.579 2.873 2.515 -0.052 0.086 0.020 0.0221 -0.0442 -0.0400 0.0029
C8 2.067 4.315 4.455 0.027 0.031 0.078 -0.0037 -0.0074 -0.0061 0.0004
B9 1.437 3.162 7.098 -0.012 -0.017 0.048 0.0002 0.0349 0.0087 0.0001
O10 0.863 4.836 9.024 0.017 0.017 0.090 0.0153 0.0227 -0.0755 0.0031
O11 1.503 0.691 7.588 -0.002 0.036 0.031 0.0024 -0.0285 -0.0078 0.0006
C12 -1.166 0.392 -0.798 0.101 0.019 -0.054 -0.0559 0.0008 0.0091 0.0031
C13 -2.915 -0.747 -2.408 0.043 0.030 -0.026 -0.0222 -0.0071 -0.0149 0.0004
H14 -3.278 -3.627 -8.084 -0.025 0.029 -0.086 -0.0062 0.0002 0.0173 0.0007
H15 -5.689 -2.638 -6.047 0.092 0.036 0.011 -0.0302 0.0082 -0.0001 0.0012
H16 -4.219 -5.621 -5.579 0.065 -0.028 -0.077 -0.0035 0.0012 0.0031 0.0002
H17 1.192 -3.947 -6.068 0.027 0.024 -0.013 0.0005 0.0029 0.0046 0.0000
H18 4.168 -1.946 -3.220 -0.009 0.001 -0.069 -0.0191 0.0030 0.0061 0.0001
H19 5.208 0.597 0.371 0.054 -0.077 -0.044 -0.0174 0.0108 0.0048 0.0010
H20 1.995 6.290 4.040 0.033 -0.018 -0.012 -0.0015 0.0138 0.0050 0.0002
H21 0.578 4.030 10.493 0.061 0.074 -0.002 -0.0131 -0.0342 0.0646 0.0017
H22 1.929 -0.317 6.108 -0.017 0.015 0.009 -0.0029 0.0074 0.0107 -0.0001
H23 -1.912 1.549 0.700 0.045 -0.055 -0.038 0.0015 0.0050 0.0029 0.0002
H24 -4.999 -0.487 -2.195 -0.037 -0.052 -0.034 0.0216 0.0033 0.0026 0.0005

Sum of the work: 0.0217 hartree. Energy above the relaxed shape: 0.0214 hartree